Effects of one substituent (calculated, gas phase, 298.15 K, from a machine-learned potential, ±2 kJ/mol):

Bond dissociation enthalpy

substituent      molecule                              product                                      bond dissociation enthalpy (kJ/mol)
vinyl            C=CCC(=O)Nc1cccc(NC(C)=O)c1           [CH2]C=C + CC(=O)Nc1cccc(N[C]=O)c1           307
ethynyl          C#CCC(=O)Nc1cccc(NC(C)=O)c1           C#C[CH2] + CC(=O)Nc1cccc(N[C]=O)c1           323
cyano            CC(=O)Nc1cccc(NC(=O)CC#N)c1           CC(=O)Nc1cccc(N[C]=O)c1 + [CH2]C#N           333
formyl           CC(=O)Nc1cccc(NC(=O)CC=O)c1           CC(=O)Nc1cccc(N[C]=O)c1 + [CH2]C=O           338
methylthio       CSCC(=O)Nc1cccc(NC(C)=O)c1            [CH2]SC + CC(=O)Nc1cccc(N[C]=O)c1            341
mercapto         CC(=O)Nc1cccc(NC(=O)CS)c1             CC(=O)Nc1cccc(N[C]=O)c1 + [CH2]S             342
dimethylamino    CC(=O)Nc1cccc(NC(=O)CN(C)C)c1         CC(=O)Nc1cccc(N[C]=O)c1 + [CH2]N(C)C         344
amino            CC(=O)Nc1cccc(NC(=O)CN)c1             CC(=O)Nc1cccc(N[C]=O)c1 + [CH2]N             347
acetyl           CC(=O)CC(=O)Nc1cccc(NC(C)=O)c1        [CH2]C(C)=O + CC(=O)Nc1cccc(N[C]=O)c1        348
methoxycarbonyl  COC(=O)CC(=O)Nc1cccc(NC(C)=O)c1       [CH2]C(=O)OC + CC(=O)Nc1cccc(N[C]=O)c1       348
acetamido        CC(=O)NCC(=O)Nc1cccc(NC(C)=O)c1       [CH2]NC(C)=O + CC(=O)Nc1cccc(N[C]=O)c1       351
carboxy          CC(=O)Nc1cccc(NC(=O)CC(=O)O)c1        CC(=O)Nc1cccc(N[C]=O)c1 + [CH2]C(=O)O        352
nitro            CC(=O)Nc1cccc(NC(=O)C[N+](=O)[O-])c1  CC(=O)Nc1cccc(N[C]=O)c1 + [CH2][N+](=O)[O-]  355
chloro           CC(=O)Nc1cccc(NC(=O)CCl)c1            CC(=O)Nc1cccc(N[C]=O)c1 + [CH2]Cl            356
cyclopropyl      CC(=O)Nc1cccc(NC(=O)CC2CC2)c1         CC(=O)Nc1cccc(N[C]=O)c1 + [CH2]C1CC1         358
methoxy          COCC(=O)Nc1cccc(NC(C)=O)c1            [CH2]OC + CC(=O)Nc1cccc(N[C]=O)c1            358
hydroxy          CC(=O)Nc1cccc(NC(=O)CO)c1             CC(=O)Nc1cccc(N[C]=O)c1 + [CH2]O             358
bromo            CC(=O)Nc1cccc(NC(=O)CBr)c1            CC(=O)Nc1cccc(N[C]=O)c1 + [CH2]Br            361
acetoxy          CC(=O)Nc1cccc(NC(=O)COC(C)=O)c1       CC(=O)Nc1cccc(N[C]=O)c1 + [CH2]OC(C)=O       361
carbamoyl        CC(=O)Nc1cccc(NC(=O)CC(N)=O)c1        CC(=O)Nc1cccc(N[C]=O)c1 + [CH2]C(N)=O        363
methyl           CCC(=O)Nc1cccc(NC(C)=O)c1             [CH2]C + CC(=O)Nc1cccc(N[C]=O)c1             364
trifluoromethyl  CC(=O)Nc1cccc(NC(=O)CC(F)(F)F)c1      CC(=O)Nc1cccc(N[C]=O)c1 + [CH2]C(F)(F)F      365
ethyl            CCCC(=O)Nc1cccc(NC(C)=O)c1            [CH2]CC + CC(=O)Nc1cccc(N[C]=O)c1            367
tert-butyl       CC(=O)Nc1cccc(NC(=O)CC(C)(C)C)c1      CC(=O)Nc1cccc(N[C]=O)c1 + [CH2]C(C)(C)C      367
H                CC(=O)Nc1cccc(NC(C)=O)c1              [CH3] + CC(=O)Nc1cccc(N[C]=O)c1              368
isopropyl        CC(=O)Nc1cccc(NC(=O)CC(C)C)c1         CC(=O)Nc1cccc(N[C]=O)c1 + [CH2]C(C)C         369
fluoro           CC(=O)Nc1cccc(NC(=O)CF)c1             CC(=O)Nc1cccc(N[C]=O)c1 + [CH2]F             372
hydroxymethyl    CC(=O)Nc1cccc(NC(=O)CCO)c1            CC(=O)Nc1cccc(N[C]=O)c1 + [CH2]CO            378
methylsulfonyl   CC(=O)Nc1cccc(NC(=O)CS(C)(=O)=O)c1    CC(=O)Nc1cccc(N[C]=O)c1 + [CH2]S(C)(=O)=O    381
aminomethyl      CC(=O)Nc1cccc(NC(=O)CCN)c1            CC(=O)Nc1cccc(N[C]=O)c1 + [CH2]CN            381

substituent      molecule                        product                               bond dissociation enthalpy (kJ/mol)
cyclopropyl      NCNC(=O)c1cccc(C2CC2)c1         [NH]CN + O=[C]c1cccc(C2CC2)c1         402
aminomethyl      NCNC(=O)c1cccc(CN)c1            [NH]CN + NCc1cccc([C]=O)c1            403
ethyl            CCc1cccc(C(=O)NCN)c1            CCc1cccc([C]=O)c1 + [NH]CN            403
methyl           Cc1cccc(C(=O)NCN)c1             Cc1cccc([C]=O)c1 + [NH]CN             403
dimethylamino    CN(C)c1cccc(C(=O)NCN)c1         CN(C)c1cccc([C]=O)c1 + [NH]CN         404
H                NCNC(=O)c1ccccc1                [NH]CN + O=[C]c1ccccc1                404
isopropyl        CC(C)c1cccc(C(=O)NCN)c1         CC(C)c1cccc([C]=O)c1 + [NH]CN         404
tert-butyl       CC(C)(C)c1cccc(C(=O)NCN)c1      CC(C)(C)c1cccc([C]=O)c1 + [NH]CN      404
benzyl           NCNC(=O)c1cccc(Cc2ccccc2)c1     [NH]CN + O=[C]c1cccc(Cc2ccccc2)c1     404
vinyl            C=Cc1cccc(C(=O)NCN)c1           C=Cc1cccc([C]=O)c1 + [NH]CN           404
methylthio       CSc1cccc(C(=O)NCN)c1            CSc1cccc([C]=O)c1 + [NH]CN            404
phenyl           NCNC(=O)c1cccc(-c2ccccc2)c1     [NH]CN + O=[C]c1cccc(-c2ccccc2)c1     404
amino            NCNC(=O)c1cccc(N)c1             [NH]CN + Nc1cccc([C]=O)c1             404
hydroxymethyl    NCNC(=O)c1cccc(CO)c1            [NH]CN + O=[C]c1cccc(CO)c1            405
methoxy          COc1cccc(C(=O)NCN)c1            COc1cccc([C]=O)c1 + [NH]CN            405
mercapto         NCNC(=O)c1cccc(S)c1             [NH]CN + O=[C]c1cccc(S)c1             405
fluoro           NCNC(=O)c1cccc(F)c1             [NH]CN + O=[C]c1cccc(F)c1             405
hydroxy          NCNC(=O)c1cccc(O)c1             [NH]CN + O=[C]c1cccc(O)c1             406
ethynyl          C#Cc1cccc(C(=O)NCN)c1           C#Cc1cccc([C]=O)c1 + [NH]CN           406
chloro           NCNC(=O)c1cccc(Cl)c1            [NH]CN + O=[C]c1cccc(Cl)c1            406
bromo            NCNC(=O)c1cccc(Br)c1            [NH]CN + O=[C]c1cccc(Br)c1            406
acetyl           CC(=O)c1cccc(C(=O)NCN)c1        CC(=O)c1cccc([C]=O)c1 + [NH]CN        407
methoxycarbonyl  COC(=O)c1cccc(C(=O)NCN)c1       COC(=O)c1cccc([C]=O)c1 + [NH]CN       407
carbamoyl        NCNC(=O)c1cccc(C(N)=O)c1        [NH]CN + NC(=O)c1cccc([C]=O)c1        407
acetamido        CC(=O)Nc1cccc(C(=O)NCN)c1       CC(=O)Nc1cccc([C]=O)c1 + [NH]CN       407
trifluoromethyl  NCNC(=O)c1cccc(C(F)(F)F)c1      [NH]CN + O=[C]c1cccc(C(F)(F)F)c1      408
formyl           NCNC(=O)c1cccc(C=O)c1           [NH]CN + O=[C]c1cccc(C=O)c1           408
acetoxy          CC(=O)Oc1cccc(C(=O)NCN)c1       CC(=O)Oc1cccc([C]=O)c1 + [NH]CN       408
carboxy          NCNC(=O)c1cccc(C(=O)O)c1        [NH]CN + O=[C]c1cccc(C(=O)O)c1        408
cyano            N#Cc1cccc(C(=O)NCN)c1           N#Cc1cccc([C]=O)c1 + [NH]CN           409
nitro            NCNC(=O)c1cccc([N+](=O)[O-])c1  [NH]CN + O=[C]c1cccc([N+](=O)[O-])c1  410
methylsulfonyl   CS(=O)(=O)c1cccc(C(=O)NCN)c1    CS(=O)(=O)c1cccc([C]=O)c1 + [NH]CN    410

Deprotonation enthalpy

substituent      molecule                 product                      deprotonation enthalpy (kJ/mol)
nitro            CC(=O)N(C)C[N+](=O)[O-]  CC(=O)N(C)[CH-][N+](=O)[O-]  1443
formyl           CC(=O)N(C)CC=O           CC(=O)N(C)[CH-]C=O           1461
acetyl           CC(=O)CN(C)C(C)=O        CC(=O)[CH-]N(C)C(C)=O        1475
carboxy          CC(=O)N(C)CC(=O)O        CC(=O)N(C)[CH-]C(=O)O        1481
methoxycarbonyl  COC(=O)CN(C)C(C)=O       COC(=O)[CH-]N(C)C(C)=O       1494
cyano            CC(=O)N(C)CC#N           CC(=O)N(C)[CH-]C#N           1498
carbamoyl        CC(=O)N(C)CC(N)=O        CC(=O)N(C)[CH-]C(N)=O        1517
methylsulfinyl   CC(=O)N(C)CS(C)=O        CC(=O)N(C)[CH-]S(C)=O        1520